# Bond dissociation enthalpies of C=C(C)C1CC1C=CC(C)(C)C (computed, gas phase, 298.15 K, machine-learned potential, ±2 kJ/mol)

bond	radicals formed	bond dissociation enthalpy (kJ/mol)
C-C	C=C(C)C1CC1C=C[C](C)C + [CH3]	307
C-H	[CH2]C(=C)C1CC1C=CC(C)(C)C + [H]	375
C-H	C=C(C)C1C[C]1C=CC(C)(C)C + [H]	402
C-H	C=C(C)[C]1CC1C=CC(C)(C)C + [H]	403
C-C	[CH]=CC1CC1C(=C)C + C[C](C)C	412
C-C	C=[C]C1CC1C=CC(C)(C)C + [CH3]	414
C-H	[CH2]C(C)(C)C=CC1CC1C(=C)C + [H]	430
C-H	C=C(C)C1CC1[C]=CC(C)(C)C + [H]	449
C-H	C=C(C)C1CC1C=[C]C(C)(C)C + [H]	455
C-C	C=[C]C + CC(C)(C)C=CC1[CH]C1	455
C-H	C=C(C)C1[CH]C1C=CC(C)(C)C + [H]	457
C-C	C=C(C)C1[CH]C1 + [CH]=CC(C)(C)C	465
C-H	[CH]=C(C)C1CC1C=CC(C)(C)C + [H]	470